Computed electron affinities of radicals (isolated molecules, 298.15 K, machine-learned potential, ±0.03 eV):

| radical | anion | electron affinity (eV) |
| --- | --- | --- |
| CC(C)(C)C=Cc1cccc([CH]C(=O)O)c1 | CC(C)(C)C=Cc1cccc([CH-]C(=O)O)c1 | 2.131 |
| N#CC(N)(C[CH]C(=O)O)c1ccncc1 | N#CC(N)(C[CH-]C(=O)O)c1ccncc1 | 2.495 |
| CC(=O)[N]Cc1ncncn1 | CC(=O)[N-]Cc1ncncn1 | 2.950 |
| CN(C)COB([O])O | CN(C)COB([O-])O | 3.353 |
| O=C([C]1CSCC1[N+](=O)[O-])c1nnns1 | O=C(c1nnns1)[C-]1CSCC1[N+](=O)[O-] | 3.458 |
| CC(C)(C)C=Cc1cccc(CC([O])=O)c1 | CC(C)(C)C=Cc1cccc(CC(=O)[O-])c1 | 3.588 |
| N#CC(N)(CCC([O])=O)c1ccncc1 | N#CC(N)(CCC(=O)[O-])c1ccncc1 | 4.067 |